**Computed proton affinities of NCPCOc1ccccc1 (gas phase, 298.15 K, ±0.5 kcal/mol)**

ion formed	atom	proton affinity (kcal/mol)
[NH3+]CPCOc1ccccc1	N	226.4
NC[PH2+]COc1ccccc1	P	216.7